# Bond dissociation enthalpies of C#Cc1cccc(CC2CCCC(CC3CSc4ncsc43)C2)c1 (computed, gas phase, 298.15 K, from a machine-learned potential, ±3 kJ/mol)

bond  radicals formed                                  bond dissociation enthalpy (kJ/mol)
C-C   C#Cc1cccc(CC2CCCC([CH2])C2)c1 + [CH]1CSc2ncsc21  302.6
C-C   C#Cc1cccc([CH2])c1 + [CH]1CCCC(CC2CSc3ncsc32)C1  326.1
C-H   C#Cc1cccc(CC2CCCC(C[C]3CSc4ncsc43)C2)c1 + [H]    328.0
C-C   C#Cc1cccc(CC2C[CH]CCC2)c1 + [CH2]C1CSc2ncsc21    375.6
C-H   C#Cc1cccc([CH]C2CCCC(CC3CSc4ncsc43)C2)c1 + [H]   382.4
C-H   C#Cc1cccc(CC2CCCC(CC3[CH]Sc4ncsc43)C2)c1 + [H]   382.9
C-H   C#Cc1cccc(C[C]2CCCC(CC3CSc4ncsc43)C2)c1 + [H]    398.1
C-H   C#Cc1cccc(CC2CCC[C](CC3CSc4ncsc43)C2)c1 + [H]    402.3
C-H   C#Cc1cccc(CC2CCCC([CH]C3CSc4ncsc43)C2)c1 + [H]   413.5
C-H   C#Cc1cccc(CC2C[CH]CC(CC3CSc4ncsc43)C2)c1 + [H]   413.8
C-H   C#Cc1cccc(CC2CC[CH]C(CC3CSc4ncsc43)C2)c1 + [H]   416.3
C-H   C#Cc1cccc(CC2[CH]CCC(CC3CSc4ncsc43)C2)c1 + [H]   416.9
C-H   C#Cc1cccc(CC2[CH]C(CC3CSc4ncsc43)CCC2)c1 + [H]   418.9
C-C   C#Cc1c[c]ccc1 + [CH2]C1CCCC(CC2CSc3ncsc32)C1     437.6
C-H   C#Cc1cccc(CC2CCCC(CC3CSc4n[c]sc43)C2)c1 + [H]    469.5
C-H   C#Cc1c[c]cc(CC2CCCC(CC3CSc4ncsc43)C2)c1 + [H]    474.2
C-H   C#Cc1cc[c]c(CC2CCCC(CC3CSc4ncsc43)C2)c1 + [H]    474.2
C-H   C#Cc1[c]c(CC2CCCC(CC3CSc4ncsc43)C2)ccc1 + [H]    474.3
C-H   C#Cc1[c]ccc(CC2CCCC(CC3CSc4ncsc43)C2)c1 + [H]    480.5
C-H   [C]#Cc1cccc(CC2CCCC(CC3CSc4ncsc43)C2)c1 + [H]    547.4
C-C   [C]#C + [c]1cccc(CC2CCCC(CC3CSc4ncsc43)C2)c1     588.5